Conformers (calculated, isolated molecules, atoms numbered as in the SMILES, hydrogens last, machine-learned potential, ±0.1 kcal/mol):

**C#CCC(=C)CO/C=C/[N+](=O)[O-]**

| conformer | shape | energy above the lowest (kcal/mol) |
| --- | --- | --- |
| 1 | C2-C3-C4-C5 123°; C3-C4-C6-O7 -57°; C4-C6-O7-C8 176°; C6-O7-C8-C9 1°; C8-C9-N10-O11 179° | 0.00 |
| 2 | C2-C3-C4-C5 1°; C3-C4-C6-O7 -57°; C4-C6-O7-C8 178°; C6-O7-C8-C9 1°; C8-C9-N10-O11 1° | 0.19 |
| 3 | C2-C3-C4-C5 1°; C3-C4-C6-O7 -46°; C4-C6-O7-C8 -74°; C6-O7-C8-C9 1°; C8-C9-N10-O11 179° | 0.38 |
| 4 | C2-C3-C4-C5 121°; C3-C4-C6-O7 -47°; C4-C6-O7-C8 -74°; C6-O7-C8-C9 1°; C8-C9-N10-O11 -1° | 0.46 |
| 5 | C2-C3-C4-C5 0°; C3-C4-C6-O7 179°; C4-C6-O7-C8 180°; C6-O7-C8-C9 0°; C8-C9-N10-O11 1° | 1.09 |

**C#CCC(=C)CO/C=C\[N+](=O)[O-]**

| conformer | shape | energy above the lowest (kcal/mol) |
| --- | --- | --- |
| 1 | C2-C3-C4-C5 118°; C3-C4-C6-O7 -59°; C4-C6-O7-C8 -73°; C6-O7-C8-C9 173°; C8-C9-N10-O11 -3° | 0.00 |
| 2 | C2-C3-C4-C5 123°; C3-C4-C6-O7 -56°; C4-C6-O7-C8 105°; C6-O7-C8-C9 -174°; C8-C9-N10-O11 2° | 0.06 |
| 3 | C2-C3-C4-C5 -125°; C3-C4-C6-O7 54°; C4-C6-O7-C8 -167°; C6-O7-C8-C9 -180°; C8-C9-N10-O11 176° | 0.07 |

**C#CCC(=C)CO/C=C/[SiH3]**

| conformer | shape | energy above the lowest (kcal/mol) |
| --- | --- | --- |
| 1 | C2-C3-C4-C5 1°; C3-C4-C6-O7 -56°; C4-C6-O7-C8 177°; C6-O7-C8-C9 1° | 0.00 |
| 2 | C2-C3-C4-C5 -121°; C3-C4-C6-O7 56°; C4-C6-O7-C8 -177°; C6-O7-C8-C9 -1° | 0.11 |
| 3 | C2-C3-C4-C5 2°; C3-C4-C6-O7 -42°; C4-C6-O7-C8 -74°; C6-O7-C8-C9 1° | 0.37 |
| 4 | C2-C3-C4-C5 120°; C3-C4-C6-O7 -45°; C4-C6-O7-C8 -75°; C6-O7-C8-C9 1° | 0.75 |
| 5 | C2-C3-C4-C5 -1°; C3-C4-C6-O7 178°; C4-C6-O7-C8 180°; C6-O7-C8-C9 0° | 0.87 |

**C#CCC(=C)CO/C=C/c1ccc(Cl)cc1**

| conformer | shape | energy above the lowest (kcal/mol) |
| --- | --- | --- |
| 1 | C2-C3-C4-C5 -1°; C3-C4-C6-O7 56°; C4-C6-O7-C8 -177°; C6-O7-C8-C9 -2°; C8-C9-C10-C11 156° | 0.00 |
| 2 | C2-C3-C4-C5 121°; C3-C4-C6-O7 -56°; C4-C6-O7-C8 178°; C6-O7-C8-C9 0°; C8-C9-C10-C11 155° | 0.09 |
| 3 | C2-C3-C4-C5 2°; C3-C4-C6-O7 -40°; C4-C6-O7-C8 -73°; C6-O7-C8-C9 3°; C8-C9-C10-C11 26° | 0.12 |
| 4 | C2-C3-C4-C5 -114°; C3-C4-C6-O7 -170°; C4-C6-O7-C8 81°; C6-O7-C8-C9 -6°; C8-C9-C10-C11 155° | 0.21 |
| 5 | C2-C3-C4-C5 -3°; C3-C4-C6-O7 178°; C4-C6-O7-C8 -178°; C6-O7-C8-C9 -2°; C8-C9-C10-C11 158° | 0.89 |